# Tautomeric equilibria (calculated, isolated molecules, 298.15 K, ±3 kJ/mol)

| tautomer A | tautomer B | ΔH (A to B) (kJ/mol) | ΔG (A to B) (kJ/mol) | B at equilibrium (%) |
| --- | --- | --- | --- | --- |
| CSc1cccc2c1=NC(C(C)=O)C=2 | CSc1cccc2cc(C(C)=O)[nH]c12 | -143 | -144 | >99 |
| C=C(O)C1C=c2cccc(SC)c2=N1 | CSc1cccc2cc(C(C)=O)[nH]c12 | -195 | -198 | >99 |
| CSc1cccc2c1=NC(=C(C)O)C=2 | CSc1cccc2cc(C(C)=O)[nH]c12 | -99 | -102 | >99 |
| C=C(O)c1cc2cccc(SC)c2[nH]1 | CSc1cccc2cc(C(C)=O)[nH]c12 | -59 | -62 | >99 |